# Electron affinities of radicals (calculated, gas phase, 298.15 K, machine-learned potential, ±2 kJ/mol)

| radical | anion | electron affinity (kJ/mol) |
| --- | --- | --- |
| Cc1ccc2c(c1)[N]C=C2C(F)(F)F | Cc1ccc2c(C(F)(F)F)c[n-]c2c1 | 293.8 |
| COc1cnc(C[O])cn1 | COc1cnc(C[O-])cn1 | 221.1 |
| [CH2]C(=O)Nc1cncc(F)c1 | [CH2-]C(=O)Nc1cncc(F)c1 | 219.0 |
| CC(=O)[N]c1cncc(F)c1 | CC(=O)[N-]c1cncc(F)c1 | 303.2 |